**Calculated dissociation curves of CC[C@@H](C)N and acetonitrile, CC#N, N···C (gas phase, molecules kept rigid in the shapes that they have in contact, zero with the same shapes far apart, ±0.4 kJ/mol)**

| distance (Å) | interaction energy (kJ/mol) |
| --- | --- |
| 2.70 | -10.5 |
| 2.90 | -18.8 |
| 3.10 | -20.7 |
| 3.30 | -19.7 |
| 3.50 | -17.5 |
| 3.80 | -13.8 |
| 4.10 | -10.6 |
| 4.60 | -6.9 |
| 5.10 | -4.6 |
| 6.10 | -2.3 |
| 7.10 | -1.3 |
| 9.10 | -0.5 |